Calculated electron affinities of radicals (gas phase, 298.15 K, from a machine-learned potential, ±0.6 kcal/mol)

radical: anion, electron affinity (kcal/mol)
- CS(=O)(=O)c1cc2cccc([NH])c2[nH]1: CS(=O)(=O)c1cc2cccc([NH-])c2[nH]1, 48.3
- [CH2]S(=O)(=O)c1cccc2cc(C3CC3)[nH]c12: [CH2-]S(=O)(=O)c1cccc2cc(C3CC3)[nH]c12, 56.8
- [CH2]S(=O)(=O)c1cc2cccc(N)c2[nH]1: [CH2-]S(=O)(=O)c1cc2cccc(N)c2[nH]1, 58.7
- [CH2]S(=O)(=O)c1cc2cccc(O)c2[nH]1: [CH2-]S(=O)(=O)c1cc2cccc(O)c2[nH]1, 59.1
- CS(=O)(=O)c1cc2cccc([O])c2[nH]1: CS(=O)(=O)c1cc2cccc([O-])c2[nH]1, 60.2
- [CH2]S(=O)(=O)c1cc2cccc(C(N)=O)c2[nH]1: [CH2-]S(=O)(=O)c1cc2cccc(C(N)=O)c2[nH]1, 60.5
- [CH2]S(=O)(=O)c1cccc2cc(C(=O)O)[nH]c12: [CH2-]S(=O)(=O)c1cccc2cc(C(=O)O)[nH]c12, 60.9
- [CH2]S(=O)(=O)c1cc2cccc(C=O)c2[nH]1: [CH2-]S(=O)(=O)c1cc2cccc(C=O)c2[nH]1, 61.5
- [CH2]S(=O)(=O)c1cc2cccc(F)c2[nH]1: [CH2-]S(=O)(=O)c1cc2cccc(F)c2[nH]1, 62.1
- [CH2]S(=O)(=O)c1cc2cccc(Cl)c2[nH]1: [CH2-]S(=O)(=O)c1cc2cccc(Cl)c2[nH]1, 62.3
- [CH2]S(=O)(=O)c1cc2cccc(C(F)(F)F)c2[nH]1: [CH2-]S(=O)(=O)c1cc2cccc(C(F)(F)F)c2[nH]1, 63.9
- [CH2]S(=O)(=O)c1cccc2cc(C#N)[nH]c12: [CH2-]S(=O)(=O)c1cccc2cc(C#N)[nH]c12, 65.5
- [CH2]S(=O)(=O)c1cc2cccc([N+](=O)[O-])c2[nH]1: [CH2-]S(=O)(=O)c1cc2cccc([N+](=O)[O-])c2[nH]1, 66.0
- [CH2]S(=O)(=O)c1cc2cccc(C#N)c2[nH]1: [CH2-]S(=O)(=O)c1cc2cccc(C#N)c2[nH]1, 66.1
- CS(=O)(=O)C1=Cc2cccc(N)c2[N]1: CS(=O)(=O)c1cc2cccc(N)c2[n-]1, 69.0
- CS(=O)(=O)c1cccc2c1[N]C(C1CC1)=C2: CS(=O)(=O)c1cccc2cc(C3CC3)[n-]c12, 71.0
- CS(=O)(=O)C1=Cc2cccc(O)c2[N]1: CS(=O)(=O)c1cc2cccc(O)c2[n-]1, 75.5
- CS(=O)(=O)C1=Cc2cccc(F)c2[N]1: CS(=O)(=O)c1cc2cccc(F)c2[n-]1, 78.4
- CS(=O)(=O)C1=Cc2cccc(Cl)c2[N]1: CS(=O)(=O)c1cc2cccc(Cl)c2[n-]1, 79.8
- CS(=O)(=O)c1cc2cccc(C([NH])=O)c2[nH]1: CS(=O)(=O)c1cc2cccc(C([NH-])=O)c2[nH]1, 83.0
- CS(=O)(=O)C1=Cc2cccc(C=O)c2[N]1: CS(=O)(=O)c1cc2cccc(C=O)c2[n-]1, 83.3
- CS(=O)(=O)C1=Cc2cccc(C(F)(F)F)c2[N]1: CS(=O)(=O)c1cc2cccc(C(F)(F)F)c2[n-]1, 83.6
- CS(=O)(=O)C1=Cc2cccc(C(N)=O)c2[N]1: CS(=O)(=O)c1cc2cccc(C(N)=O)c2[n-]1, 85.1
- CS(=O)(=O)C1=Cc2cccc(C#N)c2[N]1: CS(=O)(=O)c1cc2cccc(C#N)c2[n-]1, 86.7
- CS(=O)(=O)C1=Cc2cccc([N+](=O)[O-])c2[N]1: CS(=O)(=O)c1cc2cccc([N+](=O)[O-])c2[n-]1, 87.7
- CS(=O)(=O)c1cccc2c1[N]C(C(=O)O)=C2: CS(=O)(=O)c1cccc2cc(C(=O)O)[n-]c12, 88.5
- CS(=O)(=O)c1cccc2c1[N]C(C#N)=C2: CS(=O)(=O)c1cccc2cc(C#N)[n-]c12, 88.7
- CS(=O)(=O)c1cccc2cc(C([O])=O)[nH]c12: CS(=O)(=O)c1cccc2cc(C(=O)[O-])[nH]c12, 96.3